Calculated bond dissociation enthalpies (gas phase, 298.15 K, ±0.5 kcal/mol):

**CS(=O)(=O)CNCC#N**

bond: radicals formed; bond dissociation enthalpy (kcal/mol)
C-C: [CH2]NCS(C)(=O)=O + [C]#N; 110.3
C-H: [CH2]S(=O)(=O)CNCC#N + hydrogen atom ([H]); 105.2
N-H: CS(=O)(=O)C[N]CC#N + hydrogen atom ([H]); 97.9
C-H: CS(=O)(=O)[CH]NCC#N + hydrogen atom ([H]); 91.8
C-N: [CH2]S(C)(=O)=O + N#CC[NH]; 87.7
C-H: CS(=O)(=O)CN[CH]C#N + hydrogen atom ([H]); 82.4
C-N: CS(=O)(=O)C[NH] + [CH2]C#N; 75.0
C-S: methyl radical ([CH3]) + N#CCNC[S](=O)=O; 69.3
C-S: C[S](=O)=O + [CH2]NCC#N; 65.4

**CS(=O)(=O)CNCC=O**

C-H: [CH2]S(=O)(=O)CNCC=O + hydrogen atom ([H]); 104.5
N-H: CS(=O)(=O)C[N]CC=O + hydrogen atom ([H]); 98.9
C-H: CS(=O)(=O)[CH]NCC=O + hydrogen atom ([H]); 90.8
C-H: CS(=O)(=O)CNC[C]=O + hydrogen atom ([H]); 90.5
C-N: [CH2]S(C)(=O)=O + [NH]CC=O; 87.7
C-N: CS(=O)(=O)C[NH] + [CH2]C=O; 78.4
C-H: CS(=O)(=O)CN[CH]C=O + hydrogen atom ([H]); 77.5
C-C: [CH2]NCS(C)(=O)=O + formyl radical ([CH]=O); 76.9
C-S: methyl radical ([CH3]) + O=CCNC[S](=O)=O; 68.3
C-S: C[S](=O)=O + [CH2]NCC=O; 66.0

**CS(=O)(=O)CNCCO**

O-H: CS(=O)(=O)CNCC[O] + hydrogen atom ([H]); 106.4
C-H: [CH2]S(=O)(=O)CNCCO + hydrogen atom ([H]); 104.5
C-O: [CH2]CNCS(C)(=O)=O + hydroxyl radical ([OH]); 95.9
N-H: CS(=O)(=O)C[N]CCO + hydrogen atom ([H]); 94.5
C-H: CS(=O)(=O)CNC[CH]O + hydrogen atom ([H]); 94.5
C-H: CS(=O)(=O)CN[CH]CO + hydrogen atom ([H]); 91.7
C-H: CS(=O)(=O)[CH]NCCO + hydrogen atom ([H]); 90.6
C-N: [CH2]S(C)(=O)=O + [NH]CCO; 86.1
C-N: CS(=O)(=O)C[NH] + [CH2]CO; 86.1
C-C: [CH2]NCS(C)(=O)=O + [CH2]O; 80.5
C-S: methyl radical ([CH3]) + O=[S](=O)CNCCO; 65.2
C-S: C[S](=O)=O + [CH2]NCCO; 64.8

**CSCNCBr**

N-H: CSC[N]CBr + hydrogen atom ([H]); 99.4
C-H: CSCN[CH]Br + hydrogen atom ([H]); 97.6
C-H: [CH2]SCNCBr + hydrogen atom ([H]); 94.7
C-H: CS[CH]NCBr + hydrogen atom ([H]); 90.9
C-N: CSC[NH] + [CH2]Br; 87.9
C-N: [CH2]SC + [NH]CBr; 80.8
C-S: methyl radical ([CH3]) + [S]CNCBr; 74.7
C-Br: [CH2]NCSC + bromine atom ([Br]); 68.7
C-S: C[S] + [CH2]NCBr; 67.8

**CSCNCC(C)=O**

N-H: CSC[N]CC(C)=O + hydrogen atom ([H]); 98.5
C-H: [CH2]C(=O)CNCSC + hydrogen atom ([H]); 96.4
C-H: [CH2]SCNCC(C)=O + hydrogen atom ([H]); 94.1
C-H: CS[CH]NCC(C)=O + hydrogen atom ([H]); 90.5
C-C: CSCNC[C]=O + methyl radical ([CH3]); 85.2
C-N: CSC[NH] + [CH2]C(C)=O; 79.2
C-C: [CH2]NCSC + acetyl radical (C[C]=O); 78.3
C-N: [CH2]SC + CC(=O)C[NH]; 77.7
C-H: CSCN[CH]C(C)=O + hydrogen atom ([H]); 77.4
C-S: methyl radical ([CH3]) + CC(=O)CNC[S]; 74.3
C-S: C[S] + [CH2]NCC(C)=O; 67.7

**CSCNCC(C)C**

C-H: [CH2]C(C)CNCSC + hydrogen atom ([H]); 101.7
C-H: CSCNC[C](C)C + hydrogen atom ([H]); 97.0
N-H: CSC[N]CC(C)C + hydrogen atom ([H]); 94.2
C-H: [CH2]SCNCC(C)C + hydrogen atom ([H]); 93.1
C-H: CSCN[CH]C(C)C + hydrogen atom ([H]); 92.9
C-H: CS[CH]NCC(C)C + hydrogen atom ([H]); 89.6
C-C: C[CH]CNCSC + methyl radical ([CH3]); 88.5
C-N: CSC[NH] + [CH2]C(C)C; 83.6
C-C: [CH2]NCSC + isopropyl radical (C[CH]C); 81.3
C-N: [CH2]SC + CC(C)C[NH]; 76.0
C-S: methyl radical ([CH3]) + CC(C)CNC[S]; 73.1
C-S: C[S] + [CH2]NCC(C)C; 66.5

**CSCNCC(F)(F)F**

C-F: CSCNC[C](F)F + fluorine atom ([F]); 127.8
N-H: CSC[N]CC(F)(F)F + hydrogen atom ([H]); 96.0
C-H: [CH2]SCNCC(F)(F)F + hydrogen atom ([H]); 93.7
C-C: [CH2]NCSC + F[C](F)F; 93.1
C-H: CSCN[CH]C(F)(F)F + hydrogen atom ([H]); 92.2
C-H: CS[CH]NCC(F)(F)F + hydrogen atom ([H]); 90.3
C-N: CSC[NH] + [CH2]C(F)(F)F; 85.2
C-N: [CH2]SC + [NH]CC(F)(F)F; 77.9
C-S: methyl radical ([CH3]) + FC(F)(F)CNC[S]; 74.0
C-S: C[S] + [CH2]NCC(F)(F)F; 67.4

**CSCNCC(N)=O**

N-H: CSCNCC([NH])=O + hydrogen atom ([H]); 113.1
C-N: CSCNC[C]=O + amino radical ([NH2]); 98.7
N-H: CSC[N]CC(N)=O + hydrogen atom ([H]); 94.2
C-H: [CH2]SCNCC(N)=O + hydrogen atom ([H]); 93.6
C-H: CS[CH]NCC(N)=O + hydrogen atom ([H]); 90.1
C-H: CSCN[CH]C(N)=O + hydrogen atom ([H]); 86.4
C-C: [CH2]NCSC + N[C]=O; 81.4
C-N: CSC[NH] + [CH2]C(N)=O; 81.1
C-N: [CH2]SC + [NH]CC(N)=O; 75.3
C-S: methyl radical ([CH3]) + NC(=O)CNC[S]; 73.1
C-S: C[S] + [CH2]NCC(N)=O; 67.0